**Computed enthalpies of isomers (gas phase, 298.15 K)**

C9H11NO4Si (±3 kJ/mol)

isomer	relative enthalpy (kJ/mol)
COC(=O)C[SiH2]c1ccc([N+](=O)[O-])cc1	0.0
O=[N+]([O-])c1ccc([SiH2]OC[C@@H]2CO2)cc1	71.1

C8H15NO3 (±0.9 kJ/mol)

isomer	relative enthalpy (kJ/mol)
CC(=O)N[C@@H]1CCC[C@H](CO)O1	0.0
CC(=O)N[C@@H]1CCC[C@@H](CO)O1	6.2

C13H23F2NO (±1.1 kJ/mol)

isomer	relative enthalpy (kJ/mol)
CCO[C@@H]1C[C@H]2CCCC[C@@H]2C[C@@H]1C(N)(F)F	0.0
CCO[C@@H]1C[C@@H]2CCCC[C@H]2C[C@H]1C(N)(F)F	1.9
CCO[C@@H]1C[C@@H]2CCCC[C@@H]2C[C@H]1C(N)(F)F	34.3
CCO[C@@H]1C[C@@H]2CCCC[C@@H]2C[C@@H]1C(N)(F)F	42.3